**Bond dissociation enthalpies, computed (isolated molecules, 298.15 K, ±0.02 eV)**

C#CC1CCCC1=O

bond: radicals formed; bond dissociation enthalpy (eV)
- C-H: [C]#CC1CCCC1=O + [H]; 5.787
- C-C: [C]#C + O=C1[CH]CCC1; 4.975
- C-H: C#CC1[CH]CCC1=O + [H]; 4.345
- C-H: C#CC1C[CH]CC1=O + [H]; 4.283
- C-H: C#CC1CC[CH]C1=O + [H]; 3.976
- C-H: C#C[C]1CCCC1=O + [H]; 3.529

[N-]=[N+]=NC=CC1CCC1

- C-H: [N-]=[N+]=NC=[C]C1CCC1 + [H]; 4.800
- C-H: [N-]=[N+]=N[C]=CC1CCC1 + [H]; 4.701
- C-C: [CH]=CN=[N+]=[N-] + [CH]1CCC1; 4.516
- C-H: [N-]=[N+]=NC=CC1[CH]CC1 + [H]; 4.372
- C-H: [N-]=[N+]=NC=CC1C[CH]C1 + [H]; 4.360
- C-N: [N]=[N+]=[N-] + [CH]=CC1CCC1; 3.756
- C-H: [N-]=[N+]=NC=C[C]1CCC1 + [H]; 3.559

COC(=O)COCO

- O-H: COC(=O)COC[O] + [H]; 4.563
- C-O: C[O] + O=[C]COCO; 4.356
- C-O: [CH2]OCC(=O)OC + [OH]; 4.340
- C-H: [CH2]OC(=O)COCO + [H]; 4.329
- C-H: COC(=O)CO[CH]O + [H]; 4.144
- C-O: COC(=O)C[O] + [CH2]O; 3.999
- C-C: CO[C]=O + [CH2]OCO; 3.902
- C-O: [CH3] + [O]C(=O)COCO; 3.868
- C-H: COC(=O)[CH]OCO + [H]; 3.735
- C-O: [CH2]C(=O)OC + [O]CO; 3.454

C=CCOC(C)=O

- C-H: [CH]=CCOC(C)=O + [H]; 4.825
- C-H: C=[C]COC(C)=O + [H]; 4.754
- C-O: C=CC[O] + C[C]=O; 4.334
- C-C: [CH]=C + [CH2]OC(C)=O; 4.307
- C-H: [CH2]C(=O)OCC=C + [H]; 4.273
- C-C: C=CCO[C]=O + [CH3]; 4.086
- C-H: C=C[CH]OC(C)=O + [H]; 3.607
- C-O: [CH2]C=C + CC([O])=O; 3.184

CN(C)Cn1ncnn1

- C-H: CN(C)Cn1n[c]nn1 + [H]; 5.250
- C-N: [CH2]N(C)C + C1=N[N]N=N1; 4.221
- C-H: [CH2]N(C)Cn1ncnn1 + [H]; 4.082
- C-H: CN(C)[CH]n1ncnn1 + [H]; 4.035
- C-N: [CH3] + C[N]Cn1ncnn1; 3.583
- C-N: C[N]C + [CH2]n1ncnn1; 3.389

Nn1cccc1

- C-H: Nn1[c]ccc1 + [H]; 5.207
- C-H: Nn1c[c]cc1 + [H]; 5.152
- N-H: [NH]n1cccc1 + [H]; 3.640
- N-N: [NH2] + C1=C[N]C=C1; 2.585